Calculated torsional profiles of Cc1ccc([C@@H](F)Cl)cc1 (isolated molecules, the rest relaxed at each angle, atoms numbered as in the SMILES, hydrogens last, ±0.4 kJ/mol)

{"c4_c5_c6_f7_angle_degrees": 0, "energy_kj_per_mol": 1.6}
{"c4_c5_c6_f7_angle_degrees": 30, "energy_kj_per_mol": 3.4}
{"c4_c5_c6_f7_angle_degrees": 60, "energy_kj_per_mol": 5.2}
{"c4_c5_c6_f7_angle_degrees": 90, "energy_kj_per_mol": 3.0}
{"c4_c5_c6_f7_angle_degrees": 120, "energy_kj_per_mol": 0.4}
{"c4_c5_c6_f7_angle_degrees": 150, "energy_kj_per_mol": 0.2}
{"c4_c5_c6_f7_angle_degrees": 180, "energy_kj_per_mol": 1.7}
{"c4_c5_c6_f7_angle_degrees": 210, "energy_kj_per_mol": 3.7}
{"c4_c5_c6_f7_angle_degrees": 240, "energy_kj_per_mol": 5.2}
{"c4_c5_c6_f7_angle_degrees": 270, "energy_kj_per_mol": 3.3}
{"c4_c5_c6_f7_angle_degrees": 300, "energy_kj_per_mol": 0.5}
{"c4_c5_c6_f7_angle_degrees": 330, "energy_kj_per_mol": 0.2}